Proton affinities, calculated (isolated molecules, 298.15 K, ±0.5 kcal/mol)

C=CCNC(=O)NCC=O:

ion formed,atom,proton affinity (kcal/mol)
C=CCNC(=[OH+])NCC=O,O,219.8

NC(=O)c1ccccc1[N+](=O)[O-]:

ion formed,atom,proton affinity (kcal/mol)
NC(=[OH+])c1ccccc1[N+](=O)[O-],O,211.4

CC(C)CSCc1ccccc1:

ion formed,atom,proton affinity (kcal/mol)
CC(C)C[SH+]Cc1ccccc1,S,208.1